Heats of reaction (computed, gas phase, 298.15 K, from a machine-learned potential, ±3 kJ/mol)

reaction,type,ΔH (kJ/mol),ΔG (kJ/mol)
OCC1CCN(O)C1 + ClCl → OCC1CCN(O)C1Cl + Cl,chlorination of a saturated carbon,-131,-131
OCC1CCN(O)C1 → O=CC1CCN(O)C1 + [H][H],loss of hydrogen from the alcohol,76,36
OCC1CCN(O)C1 + C → CC1CCN(O)C1 + CO,exchange of groups with methane,31,20
OCC1CCN(O)C1 → C=C1CCN(O)C1 + O,loss of water,37,-12
OCC1CCN(O)C1 + ClCl → OCC1(Cl)CCN(O)C1 + Cl,chlorination of a saturated carbon,-134,-130
COc1nc(C(C)=O)cs1 + C → CC + COc1nc(C=O)cs1,exchange of groups with methane,43,40
COc1nc(C(C)=O)cs1 + ClCl → COc1nc(C(C)=O)c(Cl)s1 + Cl,chlorination of the aromatic ring,-93,-91
COc1nc(C(C)=O)cs1 + NO → COc1nc(C(C)=NO)cs1 + O,oxime formation,-41,-32
COc1nc(C(C)=O)cs1 + CN → CN=C(C)c1csc(OC)n1 + O,imine formation with methylamine,-1,3
COc1nc(C(C)=O)cs1 + O → COc1nc(C(C)(O)O)cs1,hydration of the carbonyl group,-11,39
COc1nc(C(C)=O)cs1 + [H][H] → COc1nc(C(C)O)cs1,hydrogenation of the C=O bond,-52,-15
COc1nc(C(C)=O)cs1 + C#N → COc1nc(C(C)(O)C#N)cs1,addition of hydrogen cyanide to the carbonyl group,-33,16
COc1nc(C(C)=O)cs1 + ClCl → CC(=O)c1csc(OCCl)n1 + Cl,chlorination of a saturated carbon,-118,-115
CN=C(C)c1ccc(C#N)cc1 + O[N+](=O)[O-] → CN=C(C)c1ccc(C#N)cc1[N+](=O)[O-] + O,nitration of the aromatic ring with nitric acid,-102,-95
CN=C(C)c1ccc(C#N)cc1 + [H][H] → CNC(C)c1ccc(C#N)cc1,hydrogenation of the C=N bond,-84,-46
CN=C(C)c1ccc(C#N)cc1 + ClCl → CN=C(C)c1ccc(C#N)cc1Cl + Cl,chlorination of the aromatic ring,-112,-110
CN=C(C)c1ccc(C#N)cc1 + ClCl → CN=C(C)c1ccc(C#N)c(Cl)c1 + Cl,chlorination of the aromatic ring,-115,-112
CN=C(C)c1ccc(C#N)cc1 + O → CN=C(C)c1ccc(C(N)=O)cc1,addition of water to the C≡N bond,-73,-25
CN=C(C)c1ccc(C#N)cc1 + O[N+](=O)[O-] → CN=C(C)c1ccc(C#N)c([N+](=O)[O-])c1 + O,nitration of the aromatic ring with nitric acid,-101,-94
CN=C(C)c1ccc(C#N)cc1 + ClCl → CN=C(CCl)c1ccc(C#N)cc1 + Cl,chlorination of a saturated carbon,-105,-102
CN=C(C)c1ccc(C#N)cc1 + C → CC + CN=Cc1ccc(C#N)cc1,exchange of groups with methane,15,12